## Computed bond lengths and angles (isolated molecules, atoms numbered as in the SMILES, hydrogens last)

### C[C@@H]1C[C@@H]([N+](=O)[O-])CC[C@@H]1OC(F)(F)F

bond     length (Å)
C1-C2    1.521
C2-C3    1.527
C3-C4    1.521
C4-N5    1.521
N5=O6    1.221
N5-O7    1.221
C4-C8    1.517
C8-C9    1.526
C9-C10   1.518
C10-O11  1.457
O11-C12  1.332
C12-F13  1.322
C12-F14  1.340
C12-F15  1.341
C10-C2   1.523

angle       value (degrees)
C1-C2-C3    111.1
C1-C2-C10   112.4
C3-C2-C10   110.2
C2-C3-C4    112.3
C3-C4-N5    108.8
C3-C4-C8    112.3
N5-C4-C8    111.5
C4-N5-O6    118.8
C4-N5-O7    116.5
O6-N5-O7    124.7
C4-C8-C9    112.8
C8-C9-C10   111.8
C9-C10-O11  108.8
C9-C10-C2   112.0

### C[C@@H]1C[C@@H]([Si](C)(C)C)O[C@@H]2NCOC[C@@H]12

bond     length (Å)
C1-C2    1.523
C2-C3    1.529
C3-C4    1.528
C4-Si5   1.912
Si5-C6   1.863
Si5-C7   1.871
Si5-C8   1.875
C4-O9    1.440
O9-C10   1.401
C10-N11  1.446
N11-C12  1.438
C12-O13  1.421
O13-C14  1.417
C14-C15  1.524
C15-C2   1.526
C15-C10  1.526

angle      value (degrees)
C1-C2-C3   110.6
C1-C2-C15  112.9
C3-C2-C15  108.2
C2-C3-C4   113.0
C3-C4-Si5  117.5
C3-C4-O9   110.9
Si5-C4-O9  113.1
C4-Si5-C6  106.8
C4-Si5-C7  105.6
C4-Si5-C8  116.1
C6-Si5-C7  111.0
C6-Si5-C8  109.9
C7-Si5-C8  107.4
C4-O9-C10  111.9

### C[C@@H]1C[C@@H]([Si](C)(C)C)O[C@H]2NCOC[C@@H]12

bond     length (Å)
C1-C2    1.522
C2-C3    1.527
C3-C4    1.526
C4-Si5   1.914
Si5-C6   1.879
Si5-C7   1.872
Si5-C8   1.861
C4-O9    1.442
O9-C10   1.399
C10-N11  1.464
N11-C12  1.440
C12-O13  1.420
O13-C14  1.417
C14-C15  1.528
C15-C2   1.529
C15-C10  1.532

angle      value (degrees)
C1-C2-C3   110.5
C1-C2-C15  112.7
C3-C2-C15  107.7
C2-C3-C4   112.7
C3-C4-Si5  116.3
C3-C4-O9   111.5
Si5-C4-O9  116.3
C4-Si5-C6  115.4
C4-Si5-C7  104.4
C4-Si5-C8  108.9
C6-Si5-C7  106.1
C6-Si5-C8  111.0
C7-Si5-C8  110.9
C4-O9-C10  116.8